## Deprotonation enthalpies, calculated (gas phase, 298.15 K, ±0.02 eV)

### C=CCC(C#N)=NO

| ion formed | atom | deprotonation enthalpy (eV) |
| --- | --- | --- |
| C=CCC(C#N)=N[O-] | O | 14.621 |

### C=CCC(C)=NO

| ion formed | atom | deprotonation enthalpy (eV) |
| --- | --- | --- |
| C=CCC(C)=N[O-] | O | 15.738 |

### C=CCC(CCC)=NO

| ion formed | atom | deprotonation enthalpy (eV) |
| --- | --- | --- |
| C=CCC(CCC)=N[O-] | O | 15.661 |

### C=CCC(CCO)=NO

| ion formed | atom | deprotonation enthalpy (eV) |
| --- | --- | --- |
| C=CCC(CCO)=N[O-] | O | 15.152 |
| C=CCC(CC[O-])=NO | O | 15.982 |

### C=CCC(CO)=NO

| ion formed | atom | deprotonation enthalpy (eV) |
| --- | --- | --- |
| C=CCC(CO)=N[O-] | O | 15.251 |
| C=CCC(C[O-])=NO | O | 15.938 |

### CC#CCC=NO

| ion formed | atom | deprotonation enthalpy (eV) |
| --- | --- | --- |
| CC#CCC=N[O-] | O | 15.620 |

### CC(=NO)C(=O)O

| ion formed | atom | deprotonation enthalpy (eV) |
| --- | --- | --- |
| CC(=NO)C(=O)[O-] | O | 14.791 |